Computed geometry (isolated molecules, Å, at the energy minimum):

15
C6H6OS2
H 3.89 0.35 -0.57
H -0.84 1.25 1.65
O -1.77 -0.54 1.01
S -3.34 1.60 0.26
C 2.86 0.09 -0.37
H 2.70 -1.93 -1.10
H -1.90 0.07 -1.01
H 0.17 -1.89 -0.33
C -2.02 0.44 0.00
S 1.82 1.22 0.38
C 2.22 -1.08 -0.64
C 0.50 0.13 0.34
C 0.86 -1.06 -0.23
C -0.83 0.52 0.85
H -4.31 0.83 -0.25
SMILES: S[C@@H]1O[C@H]1c1cccs1

36
C15H18N2O
N -2.76 -0.63 1.22
C -0.61 0.43 1.11
C 1.51 -0.75 0.46
C 3.48 -1.68 -1.53
H 0.99 -1.69 0.68
C 2.99 -0.92 0.82
H 1.03 0.04 2.40
H -6.20 1.78 -0.46
H 3.08 -1.18 1.88
H 1.49 -2.47 -1.74
C 3.64 -1.99 -0.05
H 1.90 -1.26 -2.94
C -5.14 1.71 -0.24
H 3.94 -2.46 -2.14
C -2.41 1.58 0.31
H -1.07 -1.54 1.92
C -1.47 -0.65 1.45
C 1.35 -0.44 -1.02
H 1.81 0.53 -1.23
H -4.71 3.68 -1.02
C -4.29 2.80 -0.56
H 3.49 0.03 0.67
H 3.18 -2.96 0.16
H 0.82 2.16 0.76
C -2.95 2.74 -0.29
H -5.26 -0.26 0.60
N -1.07 1.53 0.56
H 0.29 -0.35 -1.28
H 4.70 -2.08 0.21
H -2.28 3.56 -0.53
C 0.88 0.33 1.35
C 2.01 -1.51 -1.89
O 1.50 1.58 1.15
C -4.63 0.58 0.35
C -3.25 0.50 0.63
H 4.01 -0.75 -1.75
SMILES: O[C@@H](c1cnc2ccccc2n1)C1CCCCC1

30
C12H16O2
H 0.76 -1.33 -4.11
C -0.19 0.65 1.19
C 1.88 0.48 -2.38
H 1.89 1.43 -1.84
H -0.47 -1.98 -3.03
C -0.78 -0.48 3.22
H 0.87 -1.15 -0.43
C 0.13 -0.47 -0.87
C 0.50 -0.17 -2.31
H 0.04 2.77 1.35
H -0.48 2.85 3.77
H -0.58 1.71 -2.39
H -0.30 0.97 -3.97
H -1.02 0.73 4.97
O -1.11 -2.83 3.43
C -0.55 0.76 -2.93
H 2.63 -0.18 -1.93
C -1.09 -1.73 3.94
C -0.49 -0.53 1.86
H 1.25 -2.18 -2.64
H -0.50 -1.49 1.36
C -0.19 1.87 1.89
H 2.16 0.66 -3.41
C -0.49 1.90 3.24
H -1.32 -1.61 5.01
H -0.85 -0.95 -0.82
C 0.51 -1.49 -3.06
H -1.54 0.31 -2.89
C -0.79 0.72 3.92
O 0.11 0.74 -0.13
SMILES: CC(C)(C)COc1cccc(C=O)c1